**Computed conformers (isolated molecules, atoms numbered as in the SMILES, hydrogens last, ±0.1 kcal/mol)**

CC(=O)C[C@H]1N[C@@H]1C(C)(C)C

conformer	shape	ΔE (kcal/mol)
1	C1-C2-C4-C5 175°; C2-C4-C5-N6 -158°; N6-C7-C8-C9 75°	0.00
2	C1-C2-C4-C5 -180°; C2-C4-C5-N6 -156°; N6-C7-C8-C9 -170°	0.03
3	C1-C2-C4-C5 -89°; C2-C4-C5-N6 81°; N6-C7-C8-C9 -162°	0.20
4	C1-C2-C4-C5 55°; C2-C4-C5-N6 68°; N6-C7-C8-C9 -45°	0.37
5	C1-C2-C4-C5 -161°; C2-C4-C5-N6 87°; N6-C7-C8-C9 -165°	0.41

CC(=O)C[C@H]1N[C@@H]1C(N)=O

conformer	shape	ΔE (kcal/mol)
1	C1-C2-C4-C5 -169°; C2-C4-C5-N6 -137°; N6-C7-C8-N9 176°; C7-C8-N9-H19 21°; hydrogen bond N6-H···O10 2.29 Å	0.00
2	C1-C2-C4-C5 -114°; C2-C4-C5-N6 -47°; N6-C7-C8-N9 -6°; C7-C8-N9-H19 176°; hydrogen bond N6-H···O3 2.17 Å	0.77
3	C1-C2-C4-C5 -85°; C2-C4-C5-N6 82°; N6-C7-C8-N9 160°; C7-C8-N9-H19 178°; hydrogen bond N6-H···O10 2.27 Å	1.04
4	C1-C2-C4-C5 60°; C2-C4-C5-N6 -162°; N6-C7-C8-N9 -3°; C7-C8-N9-H19 179°	1.98

CC(=O)C[C@H]1N[C@H]1CC(=O)O

conformer	shape	ΔE (kcal/mol)
1	C1-C2-C4-C5 165°; C2-C4-C5-N6 -138°; N6-C7-C8-C9 29°; C7-C8-C9-O10 140°; C8-C9-O11-H22 18°; hydrogen bond O11-H···N6 1.78 Å	0.00
2	C1-C2-C4-C5 169°; C2-C4-C5-N6 -160°; N6-C7-C8-C9 140°; C7-C8-C9-O10 -112°; C8-C9-O11-H22 -174°	0.14
3	C1-C2-C4-C5 -169°; C2-C4-C5-N6 -147°; N6-C7-C8-C9 -88°; C7-C8-C9-O10 -13°; C8-C9-O11-H22 178°	1.21
4	C1-C2-C4-C5 -176°; C2-C4-C5-N6 -145°; N6-C7-C8-C9 -89°; C7-C8-C9-O10 -15°; C8-C9-O11-H22 178°	1.23
5	C1-C2-C4-C5 152°; C2-C4-C5-N6 -179°; N6-C7-C8-C9 143°; C7-C8-C9-O10 -29°; C8-C9-O11-H22 177°	1.48